## Isomers (computed, isolated molecules, 298.15 K)

### C4H6FNO2 (±0.008 eV)

isomer: enthalpy above the lowest of these (eV)
C/C=N/OC(=O)CF: 0.000
C/C=N\OC(=O)CF: 0.021

### C7H9N3O (±0.02 eV)

NC(=O)c1cc(C2CC2)n[nH]1: 0.017
NC(=O)c1cc(C2CC2)[nH]n1: 0.000

### C4H5ClN2O2 (±0.008 eV)

O=[N+]([O-])/C=C\C=N\CCl: 0.077
O=[N+]([O-])/C=C/C=N\CCl: 0.136
O=[N+]([O-])/C=C/C=N/CCl: 0.000
O=[N+]([O-])/C=C\C=N/CCl: 0.276